Conformers (calculated, isolated molecules, atoms numbered as in the SMILES, hydrogens last, ±0.004 eV)

**C[S@@](=O)[C@@H]1C[C@@H]1OC(F)(F)F**

| conformer | shape | ΔE (eV) |
| --- | --- | --- |
| 1 | C1-S2-C4-C5 150°; C5-C6-O7-C8 84°; C6-O7-C8-F9 55° | 0.000 |
| 2 | C1-S2-C4-C5 179°; C5-C6-O7-C8 -165°; C6-O7-C8-F9 61° | 0.023 |

18
C[S@@](=O)[C@@H]1C[C@@H]1OC(F)(F)F conformer 1, 0.000 eV
C -1.111 -0.778 2.160
S 0.482 -0.004 1.865
O 1.429 -0.596 2.836
C 0.795 -0.827 0.308
C 1.636 -0.075 -0.693
C 0.185 -0.310 -0.949
O -0.731 0.755 -0.779
C -0.843 1.580 -1.838
F -1.158 0.923 -2.957
F 0.280 2.253 -2.087
F -1.800 2.448 -1.575
H -0.975 -1.858 2.181
H -1.457 -0.427 3.129
H -1.803 -0.476 1.376
H 0.923 -1.895 0.425
H 1.920 0.929 -0.414
H 2.352 -0.623 -1.284
H -0.122 -1.019 -1.703

18
C[S@@](=O)[C@@H]1C[C@@H]1OC(F)(F)F conformer 2, 0.023 eV
C 0.827 -0.444 2.259
S 0.517 -1.406 0.776
O -0.009 -2.711 1.235
C -0.893 -0.451 0.229
C -1.504 -0.915 -1.072
C -0.834 0.402 -1.011
O 0.367 0.489 -1.748
C 1.135 1.552 -1.463
F 1.529 1.574 -0.183
F 0.503 2.709 -1.685
F 2.205 1.505 -2.228
H -0.062 -0.489 2.885
H 1.662 -0.919 2.767
H 1.077 0.579 1.991
H -1.556 -0.135 1.023
H -0.964 -1.695 -1.591
H -2.578 -0.952 -1.153
H -1.421 1.309 -1.032

**C[S@@](=O)[C@H]1C[C@H]1OC(F)(F)F**

| conformer | shape | ΔE (eV) |
| --- | --- | --- |
| 1 | C1-S2-C4-C5 -134°; C5-C6-O7-C8 -83°; C6-O7-C8-F9 64° | 0.000 |
| 2 | C1-S2-C4-C5 89°; C5-C6-O7-C8 -83°; C6-O7-C8-F9 -55° | 0.002 |
| 3 | C1-S2-C4-C5 83°; C5-C6-O7-C8 169°; C6-O7-C8-F9 -179° | 0.025 |
| 4 | C1-S2-C4-C5 -134°; C5-C6-O7-C8 -167°; C6-O7-C8-F9 -177° | 0.068 |

18
C[S@@](=O)[C@H]1C[C@H]1OC(F)(F)F conformer 1, 0.000 eV
C -0.447 1.447 -1.989
S -1.746 0.711 -0.989
O -1.811 -0.728 -1.327
C -0.926 0.871 0.607
C -0.963 -0.356 1.478
C 0.338 0.165 0.970
O 1.005 -0.516 -0.070
C 1.745 -1.568 0.323
F 1.016 -2.548 0.854
F 2.376 -2.038 -0.735
F 2.657 -1.224 1.242
H -0.822 1.491 -3.008
H 0.440 0.825 -1.929
H -0.253 2.454 -1.620
H -1.094 1.845 1.048
H -1.190 -0.258 2.528
H -1.337 -1.236 0.970
H 1.013 0.665 1.649

18
C[S@@](=O)[C@H]1C[C@H]1OC(F)(F)F conformer 2, 0.002 eV
C -1.501 2.525 -0.107
S -1.531 0.781 0.331
O -2.800 0.241 -0.199
C -0.238 0.323 -0.809
C 1.187 0.377 -0.309
C 0.519 -0.935 -0.556
O 0.091 -1.693 0.553
C 1.046 -2.443 1.130
F 1.639 -3.265 0.259
F 2.015 -1.708 1.684
F 0.481 -3.165 2.075
H -0.529 2.948 0.137
H -1.722 2.622 -1.168
H -2.279 3.005 0.481
H -0.463 0.571 -1.838
H 1.319 0.649 0.728
H 1.963 0.701 -0.986
H 0.805 -1.535 -1.407

18
C[S@@](=O)[C@H]1C[C@H]1OC(F)(F)F conformer 3, 0.025 eV
C -0.178 -2.797 0.248
S -0.954 -1.183 0.079
O -1.885 -1.057 1.218
C 0.523 -0.265 0.478
C 1.512 -0.028 -0.642
C 0.732 1.106 -0.092
O -0.219 1.645 -0.980
C -1.090 2.509 -0.418
F -1.925 2.907 -1.356
F -0.468 3.586 0.078
F -1.780 1.966 0.576
H 0.613 -2.907 -0.490
H -0.959 -3.533 0.080
H 0.209 -2.888 1.262
H 0.879 -0.449 1.484
H 2.567 -0.095 -0.431
H 1.203 -0.361 -1.623
H 1.221 1.843 0.528

18
C[S@@](=O)[C@H]1C[C@H]1OC(F)(F)F conformer 4, 0.068 eV
C 0.128 -1.156 -1.935
S -1.293 -0.092 -1.664
O -2.250 -0.845 -0.823
C -0.494 1.145 -0.629
C -1.275 1.531 0.606
C 0.057 0.900 0.744
O 0.083 -0.414 1.270
C 1.300 -0.841 1.632
F 1.196 -2.090 2.039
F 1.824 -0.113 2.623
F 2.183 -0.796 0.624
H -0.175 -1.901 -2.665
H 0.952 -0.561 -2.324
H 0.395 -1.631 -0.996
H -0.022 1.917 -1.223
H -1.396 2.572 0.862
H -2.110 0.871 0.802
H 0.896 1.505 1.056